Binding of pairs of molecules, computed (isolated molecules, best geometry found, against the relaxed molecules far apart, ±0.4 kJ/mol)

pair,energy gained on contact (kJ/mol)
CCCF with Cl,18
C1=NC1 with COC,18
C[C@@H](Br)C(N)=O with Clc1ccccc1,22
S[C@@H]1C=CC1 with CS,15